**Enthalpies of isomers (calculated, isolated molecules, 298.15 K, machine-learned potential, ±0.7 kcal/mol)**

C15H15NO:

isomer: relative enthalpy (kcal/mol)
CC(=O)Nc1cccc(Cc2ccccc2)c1: 0.0
c1ccc(CO[C@H]2Cc3ccccc3N2)cc1: 19.6

C11H12N4OS:

CC(=O)N[C@H](Cc1ccncc1)c1ncns1: 0.0
O[C@H](c1cnc2ncncc2n1)[C@H]1CCSC1: 16.8
c1csc(O[C@H]2Cc3nccnc3CCN2)n1: 23.8
O=C(c1nc2ccnnc2s1)[C@H]1CCCNC1: 36.2
OCC/C=C/c1n[nH]c(/C=N/c2cccs2)n1: 42.3
O=C(c1cc2nnsc2nn1)C1CCCCC1: 51.4
COc1ccc(CN)c(/C=N/c2cnns2)c1: 55.7
ON[C@H]1CCc2ccc(Cc3nnsn3)cc21: 58.9